Computed electron affinities of radicals (gas phase, 298.15 K, ±0.5 kcal/mol)

{"radical": "COCC1[N]C1CO", "anion": "COCC1[N-]C1CO", "electron_affinity_kcal_per_mol": 37.4}
{"radical": "N#C[CH]C=CC1CC1O", "anion": "N#C[CH-]C=CC1CC1O", "electron_affinity_kcal_per_mol": 38.6}
{"radical": "CC(=O)[CH]CC=C=CC1CO1", "anion": "CC(=O)[CH-]CC=C=CC1CO1", "electron_affinity_kcal_per_mol": 47.1}
{"radical": "[CH2]C(=O)CCC=C=CC1CO1", "anion": "[CH2-]C(=O)CCC=C=CC1CO1", "electron_affinity_kcal_per_mol": 48.1}
{"radical": "COCC1NC1C[O]", "anion": "COCC1NC1C[O-]", "electron_affinity_kcal_per_mol": 55.0}
{"radical": "CC#CCC(=O)OC(=O)[CH]Cl", "anion": "CC#CCC(=O)OC(=O)[CH-]Cl", "electron_affinity_kcal_per_mol": 61.0}
{"radical": "CC#C[CH]C(=O)OC(=O)CCl", "anion": "CC#C[CH-]C(=O)OC(=O)CCl", "electron_affinity_kcal_per_mol": 62.0}